## Enthalpies of isomers of C17H27F2NO2S2, computed (isolated molecules, 298.15 K, machine-learned potential, ±0.015 eV)

isomer: ΔH relative to the lowest isomer listed (eV)
CC[C@H]1SCS[C@H]1NC(=O)[C@@]1(C)CC[C@H]2OCC[C@@]2(C(F)F)CC1: 0.000
CC[C@H]1SCS[C@H]1NC(=O)[C@]1(C)CC[C@H]2OCC[C@@]2(C(F)F)CC1: 0.028
CC[C@H]1SCS[C@@H]1NC(=O)[C@]1(C)CC[C@H]2OCC[C@@]2(C(F)F)CC1: 0.038
CC[C@H]1SCS[C@H]1NC(=O)[C@@]1(C)CC[C@@H]2OCC[C@@]2(C(F)F)CC1: 0.226